Isomers, calculated (gas phase, 298.15 K)

**C4H6FN (±0.3 kcal/mol)**

isomer: relative enthalpy (kcal/mol)
C=CCC(=N)F: 0.0
C#CC[C@H](N)F: 18.7
C=C[C@H]1N[C@H]1F: 25.2
FN1C=CCC1: 43.8
NCCC#CF: 45.9

**C5H6F3N3 (±0.2 kcal/mol)**

[N-]=[N+]=NC/C=C/CC(F)(F)F: 0.0
[N-]=[N+]=NC/C=C\CC(F)(F)F: 1.6

**C7H10O3 (±0.2 kcal/mol)**

C=C[C@H](C[C@H]1CO1)C(=O)O: 0.0
C=C[C@H](C[C@@H]1CO1)C(=O)O: 0.2

**C15H21N3O3 (±0.9 kcal/mol)**

C[C@H]1C[C@@H](COc2ccccn2)C[C@](/C=N/O)(C(N)=O)C1: 0.0
CNc1cccc(N(C)C#CN2OC[C@H](OC)[C@H]2CO)c1: 97.7

**C9H11N3O2 (±0.2 kcal/mol)**

NC(=O)C/C(=N\O)c1ccc(N)cc1: 0.0
NC(=O)C/C(=N/O)c1ccc(N)cc1: 3.3

**C5H8F2N2O2 (±0.2 kcal/mol)**

CN(/C=C/C(F)F)C[N+](=O)[O-]: 0.0
CN(/C=C\C(F)F)C[N+](=O)[O-]: 5.0